Geometry and vibrations (calculated, isolated molecules, Å, at the energy minimum)

c1[nH]cc2c1CO[C@H](OCNNc1nnsn1)S[C@H]1CCN[C@H]21, C12H17N7O2S2:

Harmonic vibrations (cm^-1): 13, 24, 54, 71, 85, 100, 104, 124, 136, 150, 178, 195, 204, 228, 247, 291, 296, 322, 338, 349, 398, 432, 442, 463, 468, 511, 528, 539, 566, 612, 630, 638, 642, 670, 684, 729, 751, 760, 760, 781, 807, 818, 836, 849, 857, 865, 896, 902, 916, 929, 959, 966, 974, 991, 1023, 1029, 1052, 1070, 1072, 1081, 1093, 1099, 1114, 1144, 1187, 1191, 1207, 1208, 1214, 1240, 1263, 1268, 1290, 1305, 1317, 1323, 1328, 1333, 1343, 1352, 1360, 1384, 1390, 1404, 1416, 1433, 1474, 1483, 1491, 1496, 1497, 1498, 1520, 1529, 1569, 1613, 1615, 2996, 3038, 3050, 3056, 3064, 3065, 3092, 3109, 3118, 3127, 3149, 3249, 3274, 3479, 3483, 3491, 3672
Zero-point energy: 8.611 eV
Entropy at 298.15 K (vibrations below 60 cm^-1 counted as 60): 608.3 J/(mol K)
Rotational constants (GHz): 0.422, 0.150, 0.131

40
C12H17N7O2S2
H -0.1692 -1.6030 -1.3388
C 0.4272 0.2056 1.6160
C 1.8881 1.2884 -1.8551
H 0.4649 2.2907 2.4129
H -2.8335 0.0697 1.0448
N -0.0218 2.3372 -1.0508
C 1.8417 -0.2500 1.7138
C -1.8377 -3.7645 -0.2308
N -0.0500 4.7149 -0.9462
H 2.9769 1.3497 -1.8462
S 1.8905 -2.4117 -0.4790
O 1.4734 -0.0224 -1.4566
C -1.7962 0.2653 1.2484
H -1.8613 -4.5485 0.5253
H 1.7034 2.1939 -0.0721
H -0.5050 -3.8609 -1.9960
N -2.0419 -2.4677 0.4328
C -0.6306 3.5369 -0.8266
N -2.4284 4.7259 -0.3582
H 2.3549 0.2844 2.5100
H -2.6500 -3.9535 -0.9285
H 1.5014 1.4288 -2.8600
N -1.9709 3.5231 -0.4853
C -0.6909 -0.5484 1.1420
H 1.8851 -1.3183 1.9303
N -1.3955 1.4626 1.7756
C 2.3965 -0.6748 -0.6353
H 3.3703 -0.7088 -1.1307
C -0.4519 -3.7216 -0.9188
H -0.2848 -2.5967 1.5267
H 0.2022 -4.4972 -0.5180
H -1.9877 2.2682 1.8624
S -1.2127 5.8032 -0.6509
C 0.0884 -2.3267 -0.5669
O 2.6544 0.0126 0.5598
N 1.3821 2.3337 -1.0250
H -2.4609 -1.8300 -0.2370
C -0.6916 -1.9795 0.7160
C -0.0503 1.4402 1.9994
H -0.4786 1.5490 -0.6033

c1[nH]cc2c1CO[C@H](OCNNc1nnsn1)S[C@H]1CCN[C@@H]21, C12H17N7O2S2:

Harmonic vibrations (cm^-1): 29, 44, 52, 62, 69, 80, 110, 120, 143, 151, 168, 213, 235, 246, 255, 275, 276, 314, 326, 371, 393, 435, 452, 470, 477, 483, 509, 537, 538, 575, 599, 621, 629, 646, 670, 708, 712, 734, 746, 756, 794, 809, 811, 841, 858, 863, 888, 903, 912, 939, 951, 968, 989, 991, 1017, 1050, 1059, 1071, 1074, 1080, 1101, 1125, 1135, 1143, 1186, 1187, 1196, 1207, 1226, 1228, 1256, 1264, 1287, 1303, 1309, 1314, 1318, 1336, 1345, 1348, 1363, 1387, 1388, 1400, 1434, 1443, 1454, 1483, 1491, 1496, 1506, 1518, 1532, 1547, 1567, 1580, 1625, 2990, 3015, 3031, 3039, 3052, 3059, 3081, 3088, 3091, 3118, 3123, 3256, 3281, 3501, 3558, 3606, 3694
Zero-point energy: 8.599 eV
Entropy at 298.15 K (vibrations below 60 cm^-1 counted as 60): 611.1 J/(mol K)
Rotational constants (GHz): 0.315, 0.214, 0.190

40
C12H17N7O2S2
H 2.6818 -1.2728 0.3557
N 1.9845 -0.9011 -2.6458
C 0.0789 -0.8637 1.8958
N 0.3539 0.7096 -3.1757
O -1.7516 0.6045 -1.2958
H 1.7429 1.8515 2.0168
C 0.8370 -0.4069 0.6943
H -1.0412 2.4383 -1.9257
H 1.5699 -0.9183 3.5399
C -1.3149 -1.1669 1.9346
C -1.6188 -1.5051 3.2324
H -2.5532 -1.7998 3.6775
O -2.9277 0.1223 0.5882
N 2.2947 -0.5182 0.9032
N -0.4737 -1.4117 3.9707
H 3.1951 0.8554 -0.4750
C 0.6225 1.0887 0.3325
H 2.0255 2.7597 0.5176
H -1.7838 -1.4388 -0.1378
N 2.1121 -2.1467 -2.3313
H -1.4725 0.2490 -3.8044
H -0.3986 -1.6266 4.9460
C 2.9324 0.7636 0.5854
H -2.6192 1.9403 -2.6052
C -2.2238 1.1027 -0.0738
N -0.9754 1.0643 -3.4616
H 3.8378 0.8934 1.1774
N -0.2221 -1.5605 -2.7801
C -2.2699 -1.1412 0.7925
H 0.6726 1.1873 -0.7511
H 1.0317 1.1796 -3.7531
H -2.9474 1.9064 -0.2316
S 0.6252 -2.8721 -2.3391
C 0.6616 -0.5906 -2.8827
C 1.8498 1.7699 0.9335
C 0.5684 -1.0264 3.1664
C -1.6267 1.5976 -2.3028
S -0.8763 1.9165 0.8951
H 0.5112 -1.0060 -0.1623
H -3.0927 -1.8272 0.9792